# Bonds broken and formed (calculated, isolated molecules, 298.15 K, bond dissociation enthalpies in kJ/mol, ±2 kJ/mol)

O=S(=O)(NC1CCSCC1)C1CCCN1 + Cl → O=S(=O)(NC1CCSC(Cl)C1)C1CCCN1 + [H][H]
Broken: C-H in O=S(=O)(NC1CCSCC1)C1CCCN1 392.7, Cl-H in Cl 431.1
Formed: C-Cl in O=S(=O)(NC1CCSC(Cl)C1)C1CCCN1 320.2, H-H in [H][H] 435.4
ΔH = 823.8 - 755.6 = 68.2 kJ/mol

C=Cc1ccc([SiH3])cc1 + ClCl → [SiH3]c1ccc(Cl)cc1 + C=CCl
Broken: C-C in C=Cc1ccc([SiH3])cc1 484.6, Cl-Cl in ClCl 242.0
Formed: C-Cl in [SiH3]c1ccc(Cl)cc1 405.0, C-Cl in C=CCl 396.0
ΔH = 726.6 - 801.0 = -74.4 kJ/mol